Calculated bond strengths (gas phase, 298.15 K, some bonds left out, from a machine-learned potential, ±3 kJ/mol)

C#Cc1cc(Br)cc(OC(C)C(N)=O)c1:

bond: radicals formed | bond dissociation enthalpy (kJ/mol)
C-C: [C]#C + CC(Oc1c[c]cc(Br)c1)C(N)=O | 582
C-H: [C]#Cc1cc(Br)cc(OC(C)C(N)=O)c1 + hydrogen atom ([H]) | 551
C-H: C#Cc1[c]c(Br)cc(OC(C)C(N)=O)c1 + hydrogen atom ([H]) | 486
N-H: C#Cc1cc(Br)cc(OC(C)C([NH])=O)c1 + hydrogen atom ([H]) | 481
C-H: C#Cc1[c]c(OC(C)C(N)=O)cc(Br)c1 + hydrogen atom ([H]) | 481
C-H: C#Cc1cc(Br)[c]c(OC(C)C(N)=O)c1 + hydrogen atom ([H]) | 480
C-H: C#Cc1cc(Br)cc(OC([CH2])C(N)=O)c1 + hydrogen atom ([H]) | 432
C-O: C#Cc1c[c]cc(Br)c1 + CC([O])C(N)=O | 425
C-N: C#Cc1cc(Br)cc(OC(C)[C]=O)c1 + amino radical ([NH2]) | 425
C-H: C#Cc1cc(Br)cc(O[C](C)C(N)=O)c1 + hydrogen atom ([H]) | 380
C-C: C#Cc1cc(Br)cc(O[CH]C)c1 + N[C]=O | 355
C-C: C#Cc1cc(Br)cc(O[CH]C(N)=O)c1 + methyl radical ([CH3]) | 350
C-Br: C#Cc1c[c]cc(OC(C)C(N)=O)c1 + bromine atom ([Br]) | 342
C-O: C#Cc1cc([O])cc(Br)c1 + C[CH]C(N)=O | 270

C#Cc1cc(C(=O)OC)c2ncnnc2c1NC:

C-C: [C]#C + CNc1[c]cc(C(=O)OC)c2ncnnc12 | 579
C-H: [C]#Cc1cc(C(=O)OC)c2ncnnc2c1NC + hydrogen atom ([H]) | 513
C-H: C#Cc1[c]c(C(=O)OC)c2ncnnc2c1NC + hydrogen atom ([H]) | 482
C-H: C#Cc1cc(C(=O)OC)c2n[c]nnc2c1NC + hydrogen atom ([H]) | 459
C-N: C#Cc1[c]c2nncnc2c(C(=O)OC)c1 + C[NH] | 457
C-C: C#Cc1c[c]c2ncnnc2c1NC + CO[C]=O | 448
C-H: C#Cc1cc(C(=O)O[CH2])c2ncnnc2c1NC + hydrogen atom ([H]) | 415
C-O: C#Cc1cc([C]=O)c2ncnnc2c1NC + methoxy radical (C[O]) | 408
N-H: C#Cc1cc(C(=O)OC)c2ncnnc2c1[N]C + hydrogen atom ([H]) | 391
C-H: C#Cc1cc(C(=O)OC)c2ncnnc2c1N[CH2] + hydrogen atom ([H]) | 375
C-O: C#Cc1cc(C([O])=O)c2ncnnc2c1NC + methyl radical ([CH3]) | 357
C-N: C#Cc1cc(C(=O)OC)c2ncnnc2c1[NH] + methyl radical ([CH3]) | 305

C#Cc1cc(C(C)(CCOC(F)(F)F)CNO)cnn1:

C-C: [C]#C + CC(CCOC(F)(F)F)(CNO)c1c[c]nnc1 | 562
C-H: [C]#Cc1cc(C(C)(CCOC(F)(F)F)CNO)cnn1 + hydrogen atom ([H]) | 557
C-F: C#Cc1cc(C(C)(CCO[C](F)F)CNO)cnn1 + fluorine atom ([F]) | 536
C-H: C#Cc1[c]c(C(C)(CCOC(F)(F)F)CNO)cnn1 + hydrogen atom ([H]) | 465
C-H: C#Cc1cc(C(C)(CCOC(F)(F)F)CNO)[c]nn1 + hydrogen atom ([H]) | 446
C-O: C#Cc1cc(C(C)(CC[O])CNO)cnn1 + F[C](F)F | 437
C-H: C#Cc1cc(C([CH2])(CCOC(F)(F)F)CNO)cnn1 + hydrogen atom ([H]) | 425
C-H: C#Cc1cc(C(C)([CH]COC(F)(F)F)CNO)cnn1 + hydrogen atom ([H]) | 421
C-O: C#Cc1cc(C(C)(C[CH2])CNO)cnn1 + [O]C(F)(F)F | 410
C-H: C#Cc1cc(C(C)(C[CH]OC(F)(F)F)CNO)cnn1 + hydrogen atom ([H]) | 409
C-C: C#Cc1c[c]cnn1 + C[C](CCOC(F)(F)F)CNO | 406
C-H: C#Cc1cc(C(C)([CH]NO)CCOC(F)(F)F)cnn1 + hydrogen atom ([H]) | 396
C-C: C#Cc1cc(C([CH2])(C)CNO)cnn1 + [CH2]OC(F)(F)F | 377
N-H: C#Cc1cc(C(C)(CCOC(F)(F)F)C[N]O)cnn1 + hydrogen atom ([H]) | 335
C-C: C#Cc1cc([C](CCOC(F)(F)F)CNO)cnn1 + methyl radical ([CH3]) | 317
C-C: C#Cc1cc([C](C)CNO)cnn1 + [CH2]COC(F)(F)F | 315
O-H: C#Cc1cc(C(C)(CCOC(F)(F)F)CN[O])cnn1 + hydrogen atom ([H]) | 312
C-N: C#Cc1cc(C([CH2])(C)CCOC(F)(F)F)cnn1 + [NH]O | 291
C-C: C#Cc1cc([C](C)CCOC(F)(F)F)cnn1 + [CH2]NO | 290
N-O: C#Cc1cc(C(C)(C[NH])CCOC(F)(F)F)cnn1 + hydroxyl radical ([OH]) | 256

C#Cc1cc(C(C)c2cnon2)ccc1S:

C-C: [C]#C + CC(c1c[c]c(S)cc1)c1cnon1 | 590
C-H: C#Cc1cc(C(C)c2[c]non2)ccc1S + hydrogen atom ([H]) | 500
C-H: C#Cc1[c]c(C(C)c2cnon2)ccc1S + hydrogen atom ([H]) | 476
C-H: C#Cc1cc(C(C)c2cnon2)c[c]c1S + hydrogen atom ([H]) | 475
C-H: C#Cc1cc(C(C)c2cnon2)[c]cc1S + hydrogen atom ([H]) | 473
C-H: C#Cc1cc(C([CH2])c2cnon2)ccc1S + hydrogen atom ([H]) | 430
C-C: C#Cc1cc([CH]C)ccc1S + [c]1cnon1 | 411
C-S: C#Cc1[c]ccc(C(C)c2cnon2)c1 + sulfanyl radical ([SH]) | 378
S-H: C#Cc1cc(C(C)c2cnon2)ccc1[S] + hydrogen atom ([H]) | 347
C-H: C#Cc1cc([C](C)c2cnon2)ccc1S + hydrogen atom ([H]) | 347
C-C: C#Cc1cc([CH]c2cnon2)ccc1S + methyl radical ([CH3]) | 307

C#Cc1cc(C(CCO)Sc2nnc(NO)[nH]2)nc(C)c1[N+](=O)[O-]:

C-C: [C]#C + Cc1nc(C(CCO)Sc2nnc(NO)[nH]2)c[c]c1[N+](=O)[O-] | 579
C-H: [C]#Cc1cc(C(CCO)Sc2nnc(NO)[nH]2)nc(C)c1[N+](=O)[O-] + hydrogen atom ([H]) | 562
C-H: C#Cc1[c]c(C(CCO)Sc2nnc(NO)[nH]2)nc(C)c1[N+](=O)[O-] + hydrogen atom ([H]) | 484
O-H: C#Cc1cc(C(CC[O])Sc2nnc(NO)[nH]2)nc(C)c1[N+](=O)[O-] + hydrogen atom ([H]) | 440
C-C: C#Cc1cc(C(CCO)Sc2nnc(NO)[nH]2)n[c]c1[N+](=O)[O-] + methyl radical ([CH3]) | 430
C-C: C#Cc1c[c]nc(C)c1[N+](=O)[O-] + OCC[CH]Sc1nnc(NO)[nH]1 | 413
C-H: C#Cc1cc(C([CH]CO)Sc2nnc(NO)[nH]2)nc(C)c1[N+](=O)[O-] + hydrogen atom ([H]) | 413
C-S: C#Cc1cc(C([S])CCO)nc(C)c1[N+](=O)[O-] + ONc1nn[c][nH]1 | 410
C-H: C#Cc1cc(C(C[CH]O)Sc2nnc(NO)[nH]2)nc(C)c1[N+](=O)[O-] + hydrogen atom ([H]) | 398
C-O: C#Cc1cc(C(C[CH2])Sc2nnc(NO)[nH]2)nc(C)c1[N+](=O)[O-] + hydroxyl radical ([OH]) | 398
C-H: C#Cc1cc(C(CCO)Sc2nnc(NO)[nH]2)nc([CH2])c1[N+](=O)[O-] + hydrogen atom ([H]) | 387
C-N: C#Cc1cc(C(CCO)Sc2nn[c][nH]2)nc(C)c1[N+](=O)[O-] + [NH]O | 383
C-H: C#Cc1cc([C](CCO)Sc2nnc(NO)[nH]2)nc(C)c1[N+](=O)[O-] + hydrogen atom ([H]) | 376
C-C: C#Cc1cc(C([CH2])Sc2nnc(NO)[nH]2)nc(C)c1[N+](=O)[O-] + [CH2]O | 365
N-H: C#Cc1cc(C(CCO)SC2=NN=C(NO)[N]2)nc(C)c1[N+](=O)[O-] + hydrogen atom ([H]) | 360
C-C: C#Cc1cc([CH]Sc2nnc(NO)[nH]2)nc(C)c1[N+](=O)[O-] + [CH2]CO | 332
N-H: C#Cc1cc(C(CCO)Sc2nnc([N]O)[nH]2)nc(C)c1[N+](=O)[O-] + hydrogen atom ([H]) | 319
O-H: C#Cc1cc(C(CCO)Sc2nnc(N[O])[nH]2)nc(C)c1[N+](=O)[O-] + hydrogen atom ([H]) | 303
C-S: C#Cc1cc([CH]CCO)nc(C)c1[N+](=O)[O-] + ONc1nnc([S])[nH]1 | 231
N-O: C#Cc1cc(C(CCO)Sc2nnc([NH])[nH]2)nc(C)c1[N+](=O)[O-] + hydroxyl radical ([OH]) | 191

C#Cc1cc(C(F)(F)F)cnc1C#N:

C-C: [C]#C + N#Cc1[c]cc(C(F)(F)F)cn1 | 587
C-H: [C]#Cc1cc(C(F)(F)F)cnc1C#N + hydrogen atom ([H]) | 563
C-C: C#Cc1[c]ncc(C(F)(F)F)c1 + [C]#N | 523
C-F: C#Cc1cc([C](F)F)cnc1C#N + fluorine atom ([F]) | 487
C-H: C#Cc1[c]c(C(F)(F)F)cnc1C#N + hydrogen atom ([H]) | 485
C-H: C#Cc1cc(C(F)(F)F)[c]nc1C#N + hydrogen atom ([H]) | 457
C-C: C#Cc1c[c]cnc1C#N + F[C](F)F | 454